Calculated positions (pm), relaxed molecules. Atoms in the order of the SMILES, hydrogens last

12
C4H5ClO2
O 175.8 -79.0 -52.3
C 111.3 22.0 -65.0
O 156.7 130.5 -130.3
C -24.9 42.2 -11.7
C -115.0 -79.7 -4.9
C -54.8 -26.1 119.1
Cl -155.7 58.1 234.2
H 245.6 108.3 -161.0
H -70.7 138.2 -29.1
H -74.0 -171.8 -43.3
H -220.1 -62.1 -21.2
H 25.8 -80.8 165.4

SMILES: O=C(O)[C@H]1C[C@@H]1Cl


28
C11H13NO3
N -548.0 54.1 -300.3
C -458.2 38.9 -228.8
C -346.8 20.3 -140.4
C -305.6 124.4 -57.4
C -197.7 105.5 27.8
C -129.6 -16.3 31.7
C -10.5 -33.7 121.3
C 121.9 -6.6 48.9
O 130.7 -100.8 -54.5
O 124.6 124.9 -2.8
C 239.5 -16.4 145.5
C 371.9 23.0 83.7
O 400.7 -68.4 -22.7
C -171.9 -119.7 -52.2
C -279.6 -102.3 -137.6
H -358.2 218.9 -59.8
H -165.8 186.1 92.5
H -7.1 -135.4 160.6
H -17.3 35.4 205.4
H 223.3 -102.9 -82.3
H 57.1 129.3 -71.2
H 244.8 -118.7 182.7
H 220.7 49.7 230.2
H 450.5 17.9 159.2
H 365.7 124.8 45.3
H 476.3 -35.7 -71.7
H -118.8 -213.8 -51.0
H -312.2 -182.4 -202.3

SMILES: N#Cc1ccc(CC(O)(O)CCO)cc1